Conformers, calculated (gas phase, atoms numbered as in the SMILES, hydrogens last, from a machine-learned potential, ±0.1 kcal/mol):

Cc1cnncc1CCCc1ccccc1:

conformer,shape,relative energy (kcal/mol)
1,C6-C7-C8-C9 92°; C7-C8-C9-C10 170°; C8-C9-C10-C11 -65°; C9-C10-C11-C12 105°,0.00
2,C6-C7-C8-C9 92°; C7-C8-C9-C10 172°; C8-C9-C10-C11 -64°; C9-C10-C11-C12 104°,0.03
3,C6-C7-C8-C9 -43°; C7-C8-C9-C10 -55°; C8-C9-C10-C11 -53°; C9-C10-C11-C12 115°,0.21
4,C6-C7-C8-C9 -108°; C7-C8-C9-C10 59°; C8-C9-C10-C11 59°; C9-C10-C11-C12 -123°,0.48
5,C6-C7-C8-C9 90°; C7-C8-C9-C10 178°; C8-C9-C10-C11 61°; C9-C10-C11-C12 72°,0.71

COC[C@@H]1CC[C@@H]1SC:

conformer,shape,relative energy (kcal/mol)
1,C1-O2-C3-C4 -179°; O2-C3-C4-C5 -176°; C6-C7-S8-C9 177°,0.00
2,C1-O2-C3-C4 179°; O2-C3-C4-C5 -72°; C6-C7-S8-C9 177°,0.55
3,C1-O2-C3-C4 -180°; O2-C3-C4-C5 -73°; C6-C7-S8-C9 69°,1.07
4,C1-O2-C3-C4 81°; O2-C3-C4-C5 -179°; C6-C7-S8-C9 178°,1.21
5,C1-O2-C3-C4 178°; O2-C3-C4-C5 -70°; C6-C7-S8-C9 75°,1.36

COC[C@@H]1CC[C@H]1SC:

conformer,shape,relative energy (kcal/mol)
1,C1-O2-C3-C4 177°; O2-C3-C4-C5 50°; C6-C7-S8-C9 52°,0.00
2,C1-O2-C3-C4 179°; O2-C3-C4-C5 51°; C6-C7-S8-C9 -76°,0.02
3,C1-O2-C3-C4 -178°; O2-C3-C4-C5 176°; C6-C7-S8-C9 -176°,0.07
4,C1-O2-C3-C4 -180°; O2-C3-C4-C5 -73°; C6-C7-S8-C9 54°,0.70